Bond lengths and angles (computed, isolated molecules, atoms numbered as in the SMILES, hydrogens last)

C(=N\[C@@H]1CNCCCN1)/[C@@H]1CCc2cscc21:

bond,length (Å)
C1=N2,1.266
N2-C3,1.467
C3-C4,1.532
C4-N5,1.453
N5-C6,1.457
C6-C7,1.535
C7-C8,1.523
C8-N9,1.465
C1-C10,1.507
C10-C11,1.542
C11-C12,1.545
C12-C13,1.503
C13:C14,1.363
C14:S15,1.720
S15:C16,1.718
C16:C17,1.363
N9-C3,1.446
C17-C10,1.510
C17:C13,1.422
C1-H18,1.099
C3-H19,1.098
C4-H20,1.092
C4-H21,1.091
N5-H22,1.011
C6-H23,1.092
C6-H24,1.091
C7-H25,1.091
C7-H26,1.092
C8-H27,1.089
C8-H28,1.097
N9-H29,1.011
C10-H30,1.092
C11-H31,1.090
C11-H32,1.087
C12-H33,1.092
C12-H34,1.088
C14-H35,1.077
C16-H36,1.077

angle,value (degrees)
N2-C1-C10,123.0
C1-N2-C3,117.0
N2-C3-C4,107.2
N2-C3-N9,111.8
C4-C3-N9,113.2
C3-C4-N5,114.8
C4-N5-C6,115.8
N5-C6-C7,116.6
C6-C7-C8,113.9
C7-C8-N9,111.3
C8-N9-C3,117.2
C1-C10-C11,113.5
C1-C10-C17,108.2
C11-C10-C17,101.9

C(=N\[C@@H]1CNCCCN1)/[C@H]1CCc2cscc21:

bond,length (Å)
C1=N2,1.267
N2-C3,1.463
C3-C4,1.539
C4-N5,1.450
N5-C6,1.459
C6-C7,1.526
C7-C8,1.522
C8-N9,1.464
C1-C10,1.506
C10-C11,1.542
C11-C12,1.544
C12-C13,1.503
C13:C14,1.363
C14:S15,1.720
S15:C16,1.719
C16:C17,1.363
N9-C3,1.443
C17-C10,1.511
C17:C13,1.423
C1-H18,1.098
C3-H19,1.098
C4-H20,1.091
C4-H21,1.092
N5-H22,1.012
C6-H23,1.091
C6-H24,1.093
C7-H25,1.092
C7-H26,1.094
C8-H27,1.096
C8-H28,1.090
N9-H29,1.010
C10-H30,1.092
C11-H31,1.090
C11-H32,1.087
C12-H33,1.088
C12-H34,1.091
C14-H35,1.077
C16-H36,1.077

angle,value (degrees)
N2-C1-C10,122.7
C1-N2-C3,117.1
N2-C3-C4,107.0
N2-C3-N9,111.6
C4-C3-N9,112.4
C3-C4-N5,117.5
C4-N5-C6,114.1
N5-C6-C7,116.9
C6-C7-C8,114.0
C7-C8-N9,110.7
C8-N9-C3,116.3
C1-C10-C11,113.5
C1-C10-C17,108.2
C11-C10-C17,101.9

COc1cc(C#N)c(C(=O)O)o1:

bond,length (Å)
C1-O2,1.427
O2-C3,1.320
C3:C4,1.364
C4:C5,1.431
C5-C6,1.422
C6#N7,1.158
C5:C8,1.367
C8-C9,1.463
C9=O10,1.202
C9-O11,1.344
C8:O12,1.362
O12:C3,1.341
C1-H13,1.089
C1-H14,1.083
C1-H15,1.089
C4-H16,1.073
O11-H17,0.965

angle,value (degrees)
C1-O2-C3,113.8
O2-C3-C4,134.3
O2-C3-O12,113.6
C4-C3-O12,112.1
C3-C4-C5,104.4
C4-C5-C6,125.4
C4-C5-C8,107.0
C6-C5-C8,127.6
C5-C6-N7,176.9
C5-C8-C9,134.1
C5-C8-O12,109.5
C9-C8-O12,116.4
C8-C9-O10,124.6
C8-C9-O11,110.8

O=C(Oc1cc(B(O)O)cs1)c1noc(C(=O)Br)n1:

bond,length (Å)
O1=C2,1.197
C2-O3,1.338
O3-C4,1.377
C4:C5,1.361
C5:C6,1.428
C6-B7,1.557
B7-O8,1.360
B7-O9,1.367
C6:C10,1.373
C10:S11,1.709
C2-C12,1.489
C12:N13,1.310
N13:O14,1.380
O14:C15,1.338
C15-C16,1.488
C16=O17,1.186
C16-Br18,1.911
C15:N19,1.292
S11:C4,1.726
N19:C12,1.371
C5-H20,1.080
O8-H21,0.959
O9-H22,0.956
C10-H23,1.078

angle,value (degrees)
O1-C2-O3,126.3
O1-C2-C12,124.1
O3-C2-C12,109.6
C2-O3-C4,120.3
O3-C4-C5,120.7
O3-C4-S11,126.3
C5-C4-S11,113.0
C4-C5-C6,112.3
C5-C6-B7,126.9
C5-C6-C10,110.8
B7-C6-C10,122.4
C6-B7-O8,118.0
C6-B7-O9,123.8
O8-B7-O9,118.2